# Computed bond dissociation enthalpies (gas phase, 298.15 K, ±0.5 kcal/mol)

## CSc1cnccc1N(C)C

bond	radicals formed	bond dissociation enthalpy (kcal/mol)
C-S	methyl radical, [CH3] + CN(C)c1ccncc1[S]	64.8
C-S	C[S] + CN(C)c1[c]cncc1	82.7
C-N	CSc1[c]ccnc1 + C[N]C	94.0
C-N	C[N]c1ccncc1SC + methyl radical, [CH3]	69.7
C-H	[CH2]Sc1cnccc1N(C)C + hydrogen atom, [H]	94.5
C-H	CSc1[c]nccc1N(C)C + hydrogen atom, [H]	105.9
C-H	CSc1cn[c]cc1N(C)C + hydrogen atom, [H]	107.3
C-H	CSc1cnc[c]c1N(C)C + hydrogen atom, [H]	111.8
C-H	[CH2]N(C)c1ccncc1SC + hydrogen atom, [H]	91.9

## CSc1cnccc1NC(C)=O

bond	radicals formed	bond dissociation enthalpy (kcal/mol)
C-S	methyl radical, [CH3] + CC(=O)Nc1ccncc1[S]	64.4
C-S	C[S] + CC(=O)Nc1[c]cncc1	89.2
C-N	CSc1[c]ccnc1 + CC([NH])=O	112.5
C-N	CSc1cnccc1[NH] + acetyl radical, C[C]=O	86.8
C-C	CSc1cnccc1N[C]=O + methyl radical, [CH3]	88.9
C-H	[CH2]Sc1cnccc1NC(C)=O + hydrogen atom, [H]	95.0
C-H	CSc1[c]nccc1NC(C)=O + hydrogen atom, [H]	107.9
C-H	CSc1cn[c]cc1NC(C)=O + hydrogen atom, [H]	107.8
C-H	CSc1cnc[c]c1NC(C)=O + hydrogen atom, [H]	113.6
N-H	CSc1cnccc1[N]C(C)=O + hydrogen atom, [H]	99.9
C-H	[CH2]C(=O)Nc1ccncc1SC + hydrogen atom, [H]	97.9

## CSc1cnccc1OC(C)=O

bond	radicals formed	bond dissociation enthalpy (kcal/mol)
C-S	methyl radical, [CH3] + CC(=O)Oc1ccncc1[S]	68.1
C-S	C[S] + CC(=O)Oc1[c]cncc1	87.9
C-O	CSc1[c]ccnc1 + CC([O])=O	100.0
C-O	CSc1cnccc1[O] + acetyl radical, C[C]=O	75.7
C-C	CSc1cnccc1O[C]=O + methyl radical, [CH3]	94.9
C-H	[CH2]Sc1cnccc1OC(C)=O + hydrogen atom, [H]	95.7
C-H	CSc1[c]nccc1OC(C)=O + hydrogen atom, [H]	107.9
C-H	CSc1cn[c]cc1OC(C)=O + hydrogen atom, [H]	108.0
C-H	CSc1cnc[c]c1OC(C)=O + hydrogen atom, [H]	114.8
C-H	[CH2]C(=O)Oc1ccncc1SC + hydrogen atom, [H]	98.9

## Cc1ccncc1-c1ccccc1

bond	radicals formed	bond dissociation enthalpy (kcal/mol)
C-C	methyl radical, [CH3] + [c]1ccncc1-c1ccccc1	102.3
C-C	Cc1[c]cncc1 + phenyl radical, [c]1ccccc1	117.1
C-H	[CH2]c1ccncc1-c1ccccc1 + hydrogen atom, [H]	90.4
C-H	Cc1[c]cncc1-c1ccccc1 + hydrogen atom, [H]	112.8
C-H	Cc1c[c]ncc1-c1ccccc1 + hydrogen atom, [H]	107.5
C-H	Cc1ccn[c]c1-c1ccccc1 + hydrogen atom, [H]	107.2
C-H	Cc1ccncc1-c1[c]cccc1 + hydrogen atom, [H]	113.0
C-H	Cc1ccncc1-c1c[c]ccc1 + hydrogen atom, [H]	112.7
C-H	Cc1ccncc1-c1cc[c]cc1 + hydrogen atom, [H]	112.9

## Cc1ccncc1C(C)(C)C

bond	radicals formed	bond dissociation enthalpy (kcal/mol)
C-C	methyl radical, [CH3] + CC(C)(C)c1[c]ccnc1	97.0
C-C	Cc1[c]cncc1 + tert-butyl radical, C[C](C)C	93.8
C-C	C[C](C)c1cnccc1C + methyl radical, [CH3]	75.5
C-H	[CH2]c1ccncc1C(C)(C)C + hydrogen atom, [H]	90.1
C-H	Cc1[c]cncc1C(C)(C)C + hydrogen atom, [H]	112.3
C-H	Cc1c[c]ncc1C(C)(C)C + hydrogen atom, [H]	107.4
C-H	Cc1ccn[c]c1C(C)(C)C + hydrogen atom, [H]	104.5
C-H	[CH2]C(C)(C)c1cnccc1C + hydrogen atom, [H]	100.0

## Cc1ccncc1C(C)C

bond	radicals formed	bond dissociation enthalpy (kcal/mol)
C-C	methyl radical, [CH3] + CC(C)c1[c]ccnc1	101.3
C-C	Cc1[c]cncc1 + isopropyl radical, C[CH]C	100.0
C-C	C[CH]c1cnccc1C + methyl radical, [CH3]	75.7
C-H	[CH2]c1ccncc1C(C)C + hydrogen atom, [H]	91.3
C-H	Cc1[c]cncc1C(C)C + hydrogen atom, [H]	112.7
C-H	Cc1c[c]ncc1C(C)C + hydrogen atom, [H]	107.3
C-H	Cc1ccn[c]c1C(C)C + hydrogen atom, [H]	105.7
C-H	C[C](C)c1cnccc1C + hydrogen atom, [H]	90.2
C-H	[CH2]C(C)c1cnccc1C + hydrogen atom, [H]	101.3